Conformers, computed (gas phase, atoms numbered as in the SMILES, hydrogens last, from a machine-learned potential, ±0.4 kJ/mol):

C#CCC(=O)CCC(=O)c1ccc(F)cc1

conformer: shape | energy above the lowest (kJ/mol)
1: C2-C3-C4-O5 -135°; C3-C4-C6-C7 148°; C4-C6-C7-C8 -65°; C6-C7-C8-O9 0°; C7-C8-C10-C11 179° | 0.00
2: C2-C3-C4-O5 7°; C3-C4-C6-C7 -144°; C4-C6-C7-C8 66°; C6-C7-C8-O9 1°; C7-C8-C10-C11 -178° | 5.13
3: C2-C3-C4-O5 -124°; C3-C4-C6-C7 -177°; C4-C6-C7-C8 -176°; C6-C7-C8-O9 0°; C7-C8-C10-C11 -180° | 7.18

C=C[C@@H](C)O/C=C/C1CC1

1: C1-C2-C3-C4 105°; C2-C3-O5-C6 74°; C3-O5-C6-C7 1°; C6-C7-C8-C9 -31° | 0.00
2: C1-C2-C3-C4 107°; C2-C3-O5-C6 75°; C3-O5-C6-C7 0°; C6-C7-C8-C9 101° | 0.19
3: C1-C2-C3-C4 118°; C2-C3-O5-C6 69°; C3-O5-C6-C7 -165°; C6-C7-C8-C9 100° | 2.55
4: C1-C2-C3-C4 -123°; C2-C3-O5-C6 158°; C3-O5-C6-C7 1°; C6-C7-C8-C9 -32° | 3.07
5: C1-C2-C3-C4 10°; C2-C3-O5-C6 157°; C3-O5-C6-C7 -1°; C6-C7-C8-C9 -31° | 5.12

C=C(C)c1ccc(C(=C)C)o1

1: C1-C2-C4-C5 -180°; C6-C7-C8-C9 179° | 0.00
2: C1-C2-C4-C5 180°; C6-C7-C8-C9 0° | 6.40
3: C1-C2-C4-C5 0°; C6-C7-C8-C9 -1° | 12.82

C#CCOC(=O)NCC(=O)OC

1: C2-C3-O4-C5 -83°; C3-O4-C5-O6 -5°; O4-C5-N7-C8 -179°; C5-N7-C8-C9 179°; N7-C8-C9-O10 -1° | 0.00
2: C2-C3-O4-C5 -180°; C3-O4-C5-O6 0°; O4-C5-N7-C8 -179°; C5-N7-C8-C9 179°; N7-C8-C9-O10 -1° | 0.07
3: C2-C3-O4-C5 179°; C3-O4-C5-O6 0°; O4-C5-N7-C8 165°; C5-N7-C8-C9 -77°; N7-C8-C9-O10 -6° | 1.50
4: C2-C3-O4-C5 83°; C3-O4-C5-O6 4°; O4-C5-N7-C8 167°; C5-N7-C8-C9 -82°; N7-C8-C9-O10 -8° | 2.59
5: C2-C3-O4-C5 -179°; C3-O4-C5-O6 1°; O4-C5-N7-C8 -1°; C5-N7-C8-C9 -179°; N7-C8-C9-O10 0° | 5.20

C[C@@H](CCl)N(C)C

1: C1-C2-C3-Cl4 -64°; C1-C2-N5-C6 76° | 0.00
2: C1-C2-C3-Cl4 66°; C1-C2-N5-C6 59° | 3.10
3: C1-C2-C3-Cl4 51°; C1-C2-N5-C6 -48° | 6.31
4: C1-C2-C3-Cl4 -146°; C1-C2-N5-C6 61° | 7.62

CC(=O)c1ccnc(C(=O)N(C)c2ccccc2)n1

1: C1-C2-C4-C5 174°; N7-C8-C9-O10 60°; C8-C9-N11-C12 -171°; C9-N11-C13-C14 55° | 0.00
2: C1-C2-C4-C5 -176°; N7-C8-C9-O10 118°; C8-C9-N11-C12 175°; C9-N11-C13-C14 126° | 1.63
3: C1-C2-C4-C5 178°; N7-C8-C9-O10 -108°; C8-C9-N11-C12 -1°; C9-N11-C13-C14 -45° | 12.89
4: C1-C2-C4-C5 179°; N7-C8-C9-O10 -74°; C8-C9-N11-C12 1°; C9-N11-C13-C14 45° | 13.96